Computed conformers (isolated molecules, atoms numbered as in the SMILES, hydrogens last, machine-learned potential, ±0.004 eV):

CS[C@@H]1C[C@@H](C[C@H](O)SCN(C)C)C[C@@H]2CCCCC[C@@H]21:

conformer: shape | relative energy (eV)
- 1: C1-S2-C3-C4 -178°; C4-C5-C6-C7 -57°; C5-C6-C7-O8 -58°; C6-C7-O8-H32 76°; C6-C7-S9-C10 -175°; S2 on C3 equatorial; C6 on C5 axial; C16 on C15 equatorial; C20 on C21 axial | 0.000
- 2: C1-S2-C3-C4 -77°; C4-C5-C6-C7 -163°; C5-C6-C7-O8 -167°; C6-C7-O8-H32 -175°; C6-C7-S9-C10 66°; S2 on C3 equatorial; C6 on C5 axial; C16 on C15 equatorial; C20 on C21 axial | 0.035
- 3: C1-S2-C3-C4 42°; C4-C5-C6-C7 -168°; C5-C6-C7-O8 49°; C6-C7-O8-H32 -174°; C6-C7-S9-C10 -167°; hydrogen bond O8-H···N11 1.95 Å | 0.075
- 4: C1-S2-C3-C4 -74°; C4-C5-C6-C7 178°; C5-C6-C7-O8 -175°; C6-C7-O8-H32 -66°; C6-C7-S9-C10 -177° | 0.104
- 5: C1-S2-C3-C4 -175°; C4-C5-C6-C7 59°; C5-C6-C7-O8 -75°; C6-C7-O8-H32 -65°; C6-C7-S9-C10 -176°; S2 on C3 equatorial; C6 on C5 axial; C16 on C15 equatorial; C20 on C21 axial | 0.178

CS[C@@H]1C[C@@H](C[C@H](O)SCN(C)C)C[C@H]2CCCCC[C@@H]21:

- 1: C1-S2-C3-C4 -66°; C4-C5-C6-C7 -94°; C5-C6-C7-O8 -171°; C6-C7-O8-H32 -79°; C6-C7-S9-C10 61°; S2 on C3 axial; C6 on C5 equatorial; C16 on C15 equatorial; C20 on C21 equatorial; hydrogen bond O8-H···N11 1.95 Å | 0.000
- 2: C1-S2-C3-C4 -74°; C4-C5-C6-C7 -174°; C5-C6-C7-O8 -78°; C6-C7-O8-H32 -74°; C6-C7-S9-C10 58°; S2 on C3 axial; C6 on C5 equatorial; C16 on C15 equatorial; C20 on C21 equatorial; hydrogen bond O8-H···N11 1.98 Å | 0.067
- 3: C1-S2-C3-C4 -71°; C4-C5-C6-C7 56°; C5-C6-C7-O8 -79°; C6-C7-O8-H32 -63°; C6-C7-S9-C10 -175°; S2 on C3 axial; C6 on C5 equatorial; C16 on C15 equatorial; C20 on C21 equatorial | 0.115
- 4: C1-S2-C3-C4 -75°; C4-C5-C6-C7 -159°; C5-C6-C7-O8 -66°; C6-C7-O8-H32 -174°; C6-C7-S9-C10 66°; S2 on C3 axial; C6 on C5 equatorial; C16 on C15 equatorial; C20 on C21 equatorial | 0.130
- 5: C1-S2-C3-C4 38°; C4-C5-C6-C7 -179°; C5-C6-C7-O8 -177°; C6-C7-O8-H32 -176°; C6-C7-S9-C10 57°; S2 on C3 axial; C6 on C5 equatorial; C16 on C15 equatorial; C20 on C21 equatorial | 0.227

CO[C@@H]1CC[C@H](S)C1:

- 1: C1-O2-C3-C4 -168°; C5-C6-S7-H18 -72° | 0.000
- 2: C1-O2-C3-C4 -76°; C5-C6-S7-H18 -65° | 0.011
- 3: C1-O2-C3-C4 -174°; C5-C6-S7-H18 -62° | 0.014
- 4: C1-O2-C3-C4 -173°; C5-C6-S7-H18 64° | 0.019
- 5: C1-O2-C3-C4 -79°; C5-C6-S7-H18 -179° | 0.030

C=C[C@@H](S/C=C/CCO)[C@@H]1CO1:

- 1: C1-C2-C3-S4 117°; C2-C3-S4-C5 -59°; C3-S4-C5-C6 130°; C5-C6-C7-C8 100°; C6-C7-C8-O9 -64° | 0.000
- 2: C1-C2-C3-S4 6°; C2-C3-S4-C5 -168°; C3-S4-C5-C6 -141°; C5-C6-C7-C8 102°; C6-C7-C8-O9 -64° | 0.062
- 3: C1-C2-C3-S4 10°; C2-C3-S4-C5 67°; C3-S4-C5-C6 149°; C5-C6-C7-C8 111°; C6-C7-C8-O9 -62° | 0.069
- 4: C1-C2-C3-S4 -123°; C2-C3-S4-C5 -165°; C3-S4-C5-C6 140°; C5-C6-C7-C8 -102°; C6-C7-C8-O9 64° | 0.072
- 5: C1-C2-C3-S4 -125°; C2-C3-S4-C5 61°; C3-S4-C5-C6 126°; C5-C6-C7-C8 113°; C6-C7-C8-O9 -60° | 0.080

C=C[C@@H](S/C=C/CCO)[C@H]1CO1:

- 1: C1-C2-C3-S4 116°; C2-C3-S4-C5 -70°; C3-S4-C5-C6 176°; C5-C6-C7-C8 -106°; C6-C7-C8-O9 63° | 0.000
- 2: C1-C2-C3-S4 113°; C2-C3-S4-C5 57°; C3-S4-C5-C6 -178°; C5-C6-C7-C8 98°; C6-C7-C8-O9 -65° | 0.002
- 3: C1-C2-C3-S4 -122°; C2-C3-S4-C5 -161°; C3-S4-C5-C6 146°; C5-C6-C7-C8 125°; C6-C7-C8-O9 64° | 0.002
- 4: C1-C2-C3-S4 109°; C2-C3-S4-C5 53°; C3-S4-C5-C6 -140°; C5-C6-C7-C8 -109°; C6-C7-C8-O9 61° | 0.010
- 5: C1-C2-C3-S4 115°; C2-C3-S4-C5 -61°; C3-S4-C5-C6 -140°; C5-C6-C7-C8 12°; C6-C7-C8-O9 67° | 0.014

C=C[C@@H](S/C=C\CCO)[C@@H]1CO1:

- 1: C1-C2-C3-S4 -126°; C2-C3-S4-C5 61°; C3-S4-C5-C6 149°; C5-C6-C7-C8 101°; C6-C7-C8-O9 63° | 0.000
- 2: C1-C2-C3-S4 -126°; C2-C3-S4-C5 -163°; C3-S4-C5-C6 -146°; C5-C6-C7-C8 -102°; C6-C7-C8-O9 -63° | 0.014
- 3: C1-C2-C3-S4 113°; C2-C3-S4-C5 -69°; C3-S4-C5-C6 -158°; C5-C6-C7-C8 -87°; C6-C7-C8-O9 -179° | 0.016
- 4: C1-C2-C3-S4 120°; C2-C3-S4-C5 -59°; C3-S4-C5-C6 173°; C5-C6-C7-C8 92°; C6-C7-C8-O9 177° | 0.028
- 5: C1-C2-C3-S4 114°; C2-C3-S4-C5 71°; C3-S4-C5-C6 179°; C5-C6-C7-C8 99°; C6-C7-C8-O9 178° | 0.036